# Geometry and vibrations (computed, gas phase, Å, at the energy minimum)

## N#C[C@@H](CC=O)CCN, C6H10N2O

19
N#C[C@@H](CC=O)CCN
C -1.058 0.525 0.401
H 0.084 1.809 -1.686
C -0.886 -1.800 1.176
C -0.184 -0.512 1.129
C 2.042 0.510 0.502
H -0.642 1.512 0.597
N 0.016 0.803 -1.789
O 1.798 1.501 1.148
H -0.057 -0.173 2.159
C 1.202 -0.734 0.520
H -2.050 0.497 0.853
N -1.443 -2.813 1.179
H 1.131 -1.111 -0.499
H -1.302 -0.744 -1.325
H 2.941 0.461 -0.133
H -0.052 0.622 -2.781
C -1.186 0.319 -1.102
H 1.747 -1.486 1.099
H -2.099 0.814 -1.446

Vibrational wavenumbers, cm⁻¹: 50, 78, 125, 143, 159, 217, 239, 280, 306, 341, 455, 546, 595, 682, 714, 838, 850, 886, 924, 973, 1008, 1022, 1065, 1120, 1144, 1186, 1219, 1294, 1310, 1331, 1351, 1390, 1407, 1418, 1436, 1458, 1492, 1525, 1660, 1778, 2289, 2954, 3008, 3037, 3056, 3067, 3074, 3111, 3120, 3497, 3582
Zero-point energy: 417.5 kJ/mol
Entropy at 298.15 K (vibrations below 60 cm^-1 counted as 60): 410.5 J/(mol K)
Rotational constants (GHz): 2.015, 1.309, 0.961

## CC(=O)N/C=C/[C@@H](C=O)S(C)(=O)=O, C7H11NO4S

24
CC(=O)N/C=C/[C@@H](C=O)S(C)(=O)=O
O -0.656 -1.597 2.165
H 1.351 -0.732 -0.442
H -1.752 -0.664 -0.328
O -0.046 3.765 0.081
C 0.218 1.032 -0.176
O 0.355 -3.271 0.631
H 2.119 5.003 0.712
H -0.750 1.504 -0.091
H -2.370 -3.669 -0.086
C 2.325 4.105 0.140
C -2.238 -3.221 0.895
H -2.165 -3.988 1.662
C 0.368 -0.282 -0.365
H 2.614 4.398 -0.869
C -0.807 -1.197 -0.435
O -1.850 -2.349 -2.258
H 0.160 -2.285 -2.118
S -0.703 -2.355 0.953
N 1.270 1.926 -0.068
C -0.828 -2.012 -1.716
H -3.041 -2.527 1.125
C 1.066 3.284 0.062
H 2.211 1.575 -0.067
H 3.150 3.559 0.592

Vibrational wavenumbers, cm⁻¹: 26, 37, 42, 52, 72, 97, 105, 169, 196, 206, 230, 236, 294, 310, 348, 372, 447, 454, 495, 512, 536, 606, 613, 643, 709, 776, 834, 955, 971, 981, 992, 1001, 1012, 1059, 1068, 1145, 1179, 1185, 1207, 1235, 1273, 1315, 1346, 1357, 1379, 1406, 1416, 1459, 1462, 1476, 1497, 1534, 1726, 1769, 1780, 2981, 3055, 3065, 3097, 3131, 3164, 3170, 3170, 3182, 3214, 3643
Zero-point energy: 481.4 kJ/mol
Entropy at 298.15 K (vibrations below 60 cm^-1 counted as 60): 523.2 J/(mol K)
Rotational constants (GHz): 1.360, 0.305, 0.280

## N#C[C@@H]1CCCC[C@@H]1S, C7H11NS

20
N#C[C@@H]1CCCC[C@@H]1S
H 1.452 -1.582 -0.351
H 1.438 -0.359 1.729
H -1.598 -1.445 -0.324
C 0.710 2.171 1.085
H 0.408 -2.420 0.787
H -0.610 -2.310 -1.486
C 0.555 -0.296 1.094
H 1.595 0.926 -0.309
C -0.494 1.081 -0.783
H -0.539 0.719 2.946
C -0.521 -0.159 -1.670
H -0.361 1.982 -1.381
N 0.749 3.096 1.777
H 0.397 -0.197 -2.265
C -0.635 -1.433 -0.839
C 0.497 -1.520 0.180
H -1.351 -0.088 -2.373
C 0.646 0.980 0.236
S -0.902 -0.323 2.190
H -1.437 1.179 -0.245

Vibrational wavenumbers, cm⁻¹: 103, 129, 156, 211, 230, 279, 323, 361, 405, 459, 538, 544, 594, 701, 793, 842, 855, 894, 926, 949, 969, 1055, 1063, 1073, 1106, 1111, 1170, 1223, 1235, 1276, 1306, 1328, 1338, 1341, 1372, 1392, 1395, 1400, 1488, 1492, 1496, 1507, 2289, 2699, 3020, 3023, 3027, 3043, 3058, 3083, 3088, 3090, 3095, 3108
Zero-point energy: 442.9 kJ/mol
Entropy at 298.15 K (vibrations below 60 cm^-1 counted as 60): 386.4 J/(mol K)
Rotational constants (GHz): 1.875, 1.248, 0.904

## N#C[C@@H]1CCCC[C@H]1S, C7H11NS

20
N#C[C@@H]1CCCC[C@H]1S
H 1.973 0.674 -0.025
C -0.855 -0.934 -0.776
C 0.509 -1.603 -0.672
H 0.396 -2.684 -0.746
H -1.338 -1.173 -1.724
S 0.246 2.759 0.827
H -1.040 3.126 0.776
H -1.510 -1.299 0.019
H -0.111 0.974 -1.467
H 1.131 -1.288 -1.515
C 1.199 -1.227 0.633
C -0.720 0.589 -0.645
H 2.186 -1.687 0.690
C -2.037 1.225 -0.739
H 0.618 -1.616 1.474
H -0.659 0.645 1.505
C 1.329 0.286 0.770
H 1.796 0.549 1.719
C -0.031 0.971 0.674
N -3.083 1.715 -0.778

Vibrational wavenumbers, cm⁻¹: 92, 129, 157, 242, 255, 265, 321, 341, 382, 428, 492, 541, 554, 761, 808, 847, 871, 896, 906, 962, 984, 1056, 1066, 1078, 1115, 1127, 1158, 1228, 1240, 1270, 1296, 1316, 1334, 1362, 1377, 1382, 1393, 1397, 1491, 1493, 1498, 1508, 2289, 2699, 3024, 3027, 3033, 3039, 3046, 3062, 3088, 3090, 3094, 3099
Zero-point energy: 442.7 kJ/mol
Entropy at 298.15 K (vibrations below 60 cm^-1 counted as 60): 388.4 J/(mol K)
Rotational constants (GHz): 1.733, 1.257, 0.770

## CC(=O)c1ccc2cccc([N+](=O)[O-])c2c1, C12H9NO3

25
CC(=O)c1ccc2cccc([N+](=O)[O-])c2c1
C -1.049 -0.051 2.024
O -3.948 0.647 -0.846
C -2.803 0.559 -1.242
C -2.467 0.708 -2.702
C 2.009 -0.304 -0.082
C 2.964 -0.612 0.850
N 2.481 -0.188 -1.468
H 3.980 -0.774 0.527
H -3.058 0.327 1.394
O 1.963 0.659 -2.184
H -1.998 -0.198 -3.084
C -0.394 0.154 -0.685
H -3.383 0.902 -3.250
C 0.642 -0.100 0.250
C -1.696 0.298 -0.269
C -2.025 0.201 1.105
C 1.304 -0.505 2.584
O 3.385 -0.933 -1.815
H -0.146 0.240 -1.729
H 3.364 -0.928 2.943
C 0.303 -0.217 1.626
H 1.017 -0.575 3.624
C 2.607 -0.702 2.207
H -1.290 -0.136 3.075
H -1.765 1.529 -2.853

Vibrational wavenumbers, cm⁻¹: 45, 53, 72, 122, 133, 171, 191, 235, 246, 317, 352, 378, 400, 458, 471, 480, 517, 574, 590, 607, 669, 670, 679, 750, 761, 805, 816, 860, 875, 895, 918, 943, 969, 996, 1006, 1031, 1048, 1084, 1107, 1161, 1176, 1211, 1236, 1291, 1297, 1368, 1387, 1396, 1408, 1411, 1475, 1479, 1488, 1490, 1546, 1583, 1619, 1648, 1680, 1744, 3049, 3120, 3169, 3184, 3188, 3212, 3218, 3229, 3250
Zero-point energy: 490.5 kJ/mol
Entropy at 298.15 K (vibrations below 60 cm^-1 counted as 60): 477.1 J/(mol K)
Rotational constants (GHz): 0.853, 0.412, 0.282

## O=C(O)Cc1ccc[nH]1, C6H7NO2

16
O=C(O)Cc1ccc[nH]1
H 3.806 -0.580 -0.927
H -1.088 2.265 0.647
H -3.046 0.784 1.813
C -1.956 -0.897 0.943
O 1.814 -1.583 -0.539
C -1.190 1.194 0.627
H 0.592 0.632 -1.918
C 1.961 -0.403 -0.744
O 3.168 0.144 -0.962
H -0.312 -1.767 -0.089
H 1.248 1.598 -0.616
H -2.471 -1.797 1.225
C 0.856 0.613 -0.855
C -0.341 0.322 -0.012
C -2.217 0.419 1.233
N -0.825 -0.944 0.175

Vibrational wavenumbers, cm⁻¹: 38, 66, 156, 255, 323, 378, 520, 574, 627, 634, 660, 680, 728, 776, 803, 874, 898, 905, 958, 984, 1048, 1112, 1145, 1157, 1232, 1256, 1308, 1320, 1416, 1447, 1463, 1485, 1513, 1619, 1805, 3017, 3129, 3244, 3258, 3278, 3653, 3765
Zero-point energy: 332.0 kJ/mol
Entropy at 298.15 K (vibrations below 60 cm^-1 counted as 60): 372.1 J/(mol K)
Rotational constants (GHz): 4.664, 0.996, 0.847